## Calculated reaction energies (isolated molecules, 298.15 K, ±0.03 eV)

reaction: type; heat of reaction (eV); ΔG (eV)
- C=COCC=CCC + 1,3-butadiene (C=CC=C) ⇌ C=COCC1CC=CCC1CC: Diels-Alder reaction with 1,3-butadiene; -1.715; -1.039
- C=COCC=CCC + hydrogen chloride (Cl) ⇌ CCC=CCOC(C)Cl: addition of hydrogen chloride to the C=C bond; -0.788; -0.306
- C=COCC=CCC + chlorine (ClCl) ⇌ C=COCC=CC(C)Cl + hydrogen chloride (Cl): chlorination of a saturated carbon; -1.334; -1.305
- C=COCC=CCC + bromine (BrBr) ⇌ C=COCC(Br)C(Br)CC: addition of bromine to the C=C bond; -1.252; -0.729
- CC(=S)OCOC(F)(F)F + chlorine (ClCl) ⇌ FC(F)(F)OCOC(=S)CCl + hydrogen chloride (Cl): chlorination of a saturated carbon; -1.011; -0.971
- CC(=S)OCOC(F)(F)F + chlorine (ClCl) ⇌ CC(=S)OC(Cl)OC(F)(F)F + hydrogen chloride (Cl): chlorination of a saturated carbon; -1.149; -1.120
- CC(=S)OCOC(F)(F)F + methane (C) ⇌ ethane (CC) + FC(F)(F)OCOC=S: exchange of groups with methane; 0.416; 0.391
- CC(CO)CCC=O + hydrogen peroxide (OO) ⇌ CC(CO)CCC(=O)O + water (O): oxidation of the C(=O)-H group with hydrogen peroxide; -3.919; -3.827
- CC(CO)CCC=O + methanol (CO) ⇌ COC(O)CCC(C)CO: addition of methanol to the carbonyl group; -0.538; 0.046
- CC(CO)CCC=O + methane (C) ⇌ acetaldehyde (CC=O) + CCC(C)CO: exchange of groups with methane; 0.136; 0.017
- CC(CO)CCC=O + hydrogen cyanide (C#N) ⇌ CC(CO)CCC(O)C#N: addition of hydrogen cyanide to the carbonyl group; -0.548; -0.087
- O=C(O)CNc1cccc(-c2ccccc2)c1 + nitric acid (O[N+](=O)[O-]) ⇌ O=C(O)CNc1ccc([N+](=O)[O-])c(-c2ccccc2)c1 + water (O): nitration of the aromatic ring with nitric acid; -1.194; -1.128
- O=C(O)CNc1cccc(-c2ccccc2)c1 + chlorine (ClCl) ⇌ O=C(O)C(Cl)Nc1cccc(-c2ccccc2)c1 + hydrogen chloride (Cl): chlorination of a saturated carbon; -1.242; -1.206
- O=C(O)CNc1cccc(-c2ccccc2)c1 + methylamine (CN) ⇌ CNC(=O)CNc1cccc(-c2ccccc2)c1 + water (O): condensation of the acid with methylamine; -0.378; -0.328
- O=C(O)CNc1cccc(-c2ccccc2)c1 + chlorine (ClCl) ⇌ O=C(O)CNc1cc(Cl)cc(-c2ccccc2)c1 + hydrogen chloride (Cl): chlorination of the aromatic ring; -1.292; -1.270